Computed bond lengths and angles (isolated molecules, atoms numbered as in the SMILES, hydrogens last)

CS(=O)(=O)[C@]1(C(=O)O)CCCc2ccccc21

| bond | length (Å) |
| --- | --- |
| C1-S2 | 1.764 |
| S2=O3 | 1.436 |
| S2=O4 | 1.434 |
| S2-C5 | 1.838 |
| C5-C6 | 1.521 |
| C6=O7 | 1.203 |
| C6-O8 | 1.343 |
| C5-C9 | 1.554 |
| C9-C10 | 1.518 |
| C10-C11 | 1.521 |
| C11-C12 | 1.502 |
| C12:C13 | 1.394 |
| C13:C14 | 1.387 |
| C14:C15 | 1.390 |
| C15:C16 | 1.387 |
| C16:C17 | 1.399 |
| C17-C5 | 1.524 |
| C17:C12 | 1.400 |
| C1-H18 | 1.085 |
| C1-H19 | 1.083 |
| C1-H20 | 1.088 |
| O8-H21 | 0.966 |
| C9-H22 | 1.090 |
| C9-H23 | 1.086 |
| C10-H24 | 1.091 |
| C10-H25 | 1.090 |
| C11-H26 | 1.090 |
| C11-H27 | 1.094 |
| C13-H28 | 1.082 |
| C14-H29 | 1.081 |
| C15-H30 | 1.080 |
| C16-H31 | 1.081 |

| angle | value (degrees) |
| --- | --- |
| C1-S2-O3 | 107.1 |
| C1-S2-O4 | 108.4 |
| C1-S2-C5 | 109.5 |
| O3-S2-O4 | 119.8 |
| O3-S2-C5 | 105.5 |
| O4-S2-C5 | 106.2 |
| S2-C5-C6 | 109.9 |
| S2-C5-C9 | 102.4 |
| S2-C5-C17 | 110.1 |
| C6-C5-C9 | 111.3 |
| C6-C5-C17 | 108.1 |
| C9-C5-C17 | 114.9 |
| C5-C6-O7 | 126.1 |
| C5-C6-O8 | 111.4 |

CS(=O)(=O)[C@]1(C(F)(F)F)CC[C@@H](N)[C@H]1C#N

| bond | length (Å) |
| --- | --- |
| C1-S2 | 1.766 |
| S2=O3 | 1.435 |
| S2=O4 | 1.428 |
| S2-C5 | 1.828 |
| C5-C6 | 1.527 |
| C6-F7 | 1.327 |
| C6-F8 | 1.336 |
| C6-F9 | 1.341 |
| C5-C10 | 1.554 |
| C10-C11 | 1.527 |
| C11-C12 | 1.524 |
| C12-N13 | 1.445 |
| C12-C14 | 1.563 |
| C14-C15 | 1.457 |
| C15#N16 | 1.156 |
| C14-C5 | 1.561 |
| C1-H17 | 1.083 |
| C1-H18 | 1.087 |
| C1-H19 | 1.088 |
| C10-H20 | 1.088 |
| C10-H21 | 1.089 |
| C11-H22 | 1.089 |
| C11-H23 | 1.087 |
| C12-H24 | 1.089 |
| N13-H25 | 1.011 |
| N13-H26 | 1.012 |
| C14-H27 | 1.092 |

| angle | value (degrees) |
| --- | --- |
| C1-S2-O3 | 107.6 |
| C1-S2-O4 | 108.8 |
| C1-S2-C5 | 106.8 |
| O3-S2-O4 | 120.1 |
| O3-S2-C5 | 104.4 |
| O4-S2-C5 | 108.4 |
| S2-C5-C6 | 111.5 |
| S2-C5-C10 | 106.2 |
| S2-C5-C14 | 108.9 |
| C6-C5-C10 | 109.9 |
| C6-C5-C14 | 115.1 |
| C10-C5-C14 | 104.7 |
| C5-C6-F7 | 111.8 |
| C5-C6-F8 | 112.6 |